**Geometry (calculated, gas phase, Å, at the energy minimum)**

24
C9H9FN4S
N 1.8894 2.0008 0.2410
C -1.1389 -2.2396 1.0562
C 1.8288 0.3389 1.9842
C 0.8180 3.2568 -1.9270
S 0.0155 -1.6472 2.2288
H -4.0114 -2.5721 0.0332
C 2.3661 1.4476 1.3662
H -0.6883 -0.1252 -0.2418
C -0.8711 -3.0584 -0.0692
H 2.2648 -0.0595 2.8886
N -3.0154 -2.6001 0.1531
H -0.5924 1.7205 -1.7108
F -2.5124 -3.9329 -1.6586
N 0.3562 1.9570 -1.4843
H 1.8924 3.2310 -2.0822
H 3.2351 1.9331 1.7916
C 0.6986 -0.2508 1.3966
C -2.1126 -3.2520 -0.6022
H 0.0722 -3.4357 -0.4148
H 0.6038 4.0452 -1.2027
C 0.1836 0.2938 0.2409
C 0.8224 1.4239 -0.3081
H 0.3293 3.4882 -2.8699
N -2.4337 -1.9634 1.1912

Structure: CNc1cc(Sc2cc(F)[nH]n2)ccn1

43
C14H22F2N2O2S
C -2.4964 1.2030 0.4206
H -1.9264 -0.7639 1.0663
H -3.8595 0.5749 1.9775
C -0.9829 -0.4271 -0.7819
C 3.2720 1.2826 1.7901
H -4.0084 2.2747 1.5327
H 0.4887 1.7212 -0.1437
C -1.1145 -3.2951 -1.7725
H 2.7955 1.5438 -0.2278
H 0.5284 -2.4291 -2.6383
H 1.6300 3.6386 0.9001
C 2.3779 -0.4950 0.2956
H -1.2127 -5.2667 -2.5431
H -0.8810 3.0269 1.9732
H -2.2327 -4.1055 -3.3810
H 1.3485 2.9259 2.4986
H -2.0037 2.1167 0.0820
H 3.4217 -0.7643 0.1431
N -0.4995 1.4142 -2.5870
C -1.4540 0.0992 0.5887
H -0.4846 -4.1202 -3.6855
C 0.1713 -1.4642 -0.7678
H -2.6529 1.7296 2.5215
C -0.7262 0.6219 -1.7743
H 2.1620 -1.7838 -1.3638
H 0.0898 -2.0015 0.1784
C 2.3550 1.0000 0.6153
F 4.5083 0.7618 1.5643
C -1.2546 -4.2507 -2.9285
H -3.1771 0.9018 -0.3811
C -3.2994 1.4635 1.6854
F 2.7948 0.6960 2.9230
C 1.6041 -0.9413 -0.9510
S -0.1442 0.4983 1.7869
H 2.0332 -1.0546 1.1646
C 0.9708 2.9847 1.4738
N -0.0766 -2.4225 -1.8371
H 3.4067 2.3421 1.9984
C 0.9513 1.5968 0.8329
O -0.3008 3.5907 1.4508
H 1.6200 -0.1614 -1.7175
H -1.8543 -0.9682 -1.1557
O -1.8880 -3.2940 -0.8264

Structure: CC[C@@H]1S[C@@H](CO)[C@@H](C(F)F)CC[C@H](NC(C)=O)[C@@H]1C#N

43
C14H22F2N2O2S
H 3.0329 2.7607 -3.7778
H 1.4023 -2.2106 -0.0957
H -2.8645 1.6224 2.1949
H -1.5866 -1.5688 3.3977
H 2.0510 0.0790 -0.2850
C -0.5204 -1.8361 1.5589
H -3.5520 -1.1133 2.3615
C -0.7538 -2.1076 0.0677
O -2.8132 -1.1992 1.7575
H -2.4768 -3.4255 0.3831
C 0.3486 1.3515 -0.4074
N -1.2810 2.2202 -2.2708
H 4.5750 2.0936 -3.2279
H -0.1912 -0.6795 -2.2057
H -2.1333 2.8614 3.2183
H -1.6351 1.1763 3.3801
O 3.3840 2.1553 -0.6017
N 2.0737 1.0689 -2.0830
H 0.5355 -3.0029 -1.3886
C -1.9370 1.9429 2.6677
C 3.6992 2.6644 -2.9228
H 0.9837 2.1810 -0.0847
H -1.4383 -1.3546 -0.3255
C -1.5063 -3.4111 -0.1069
H 4.0263 3.6468 -2.5981
S 0.3719 -0.2788 1.8674
H 1.7198 1.0591 -3.0240
C 0.7426 -0.9138 -1.6853
F -0.7717 -4.4558 0.3749
C -1.7875 -1.9483 2.3950
F -1.7151 -3.6547 -1.4284
C -0.8553 2.1691 1.6256
C -0.4992 0.9208 0.8139
H 0.0561 2.5453 2.0978
C -0.5563 1.8666 -1.4406
C 3.0450 1.9653 -1.7583
C 0.5409 -2.1150 -0.7582
C 1.3338 0.3491 -1.0577
H 1.4534 -1.2225 -2.4537
H -1.1831 2.9398 0.9225
H -1.4207 0.4446 0.4864
H -2.0783 -3.0010 2.4807
H 0.1810 -2.5849 1.9359

Structure: CC[C@@H]1S[C@@H](CO)[C@H](C(F)F)CC[C@@H](NC(C)=O)[C@H]1C#N